Castle cut from silicon carbide, C40H100Si38, heated, 1.5 ps at each temperature, computed:

temperature (K): 300, 700, 1100, 1600, 2200
bonds left from before heating: 100%, 100%, 100%, 100%, 100%
pieces: 1, 1, 1, 1, 1
outcome: holds its shape, holds its shape, holds its shape, holds its shape, holds its shape

Dumbbell cut from germanium, Ge36H46, heated, 1.5 ps at each temperature:

temperature (K)  bonds left from before heating  pieces  outcome
300              100%                            1       holds its shape
700              100%                            1       holds its shape
1100             100%                            1       holds its shape
1600             100%                            1       holds its shape
2200             100%                            1       holds its shape

Letter cut from silicon carbide, C5H18Si5, heated, 1.5 ps at each temperature:

| temperature (K) | bonds left from before heating | pieces | outcome |
| --- | --- | --- | --- |
| 300 | 100% | 1 | holds its shape |
| 700 | 100% | 1 | holds its shape |
| 1100 | 100% | 1 | holds its shape |
| 1600 | 100% | 1 | holds its shape |
| 2200 | 100% | 1 | bends but holds |

Stool cut from copper, Cu34:

Root-mean-square spreads of the atoms along three axes (Å): as cut 3.9 × 3.5 × 2.0, relaxed 2.4 × 2.1 × 1.5

Energy released: 27.7 eV, error not measured

As cut (Å):
Cu (-5.38, -3.60, -1.81); Cu (-5.42, 5.35, -3.58); Cu (-5.37, 5.39, -0.00); Cu (-3.58, -3.59, -3.58); Cu (-3.55, -3.61, 0.01); Cu (-3.57, -1.76, -5.38); Cu (-3.57, -1.79, -1.80); Cu (-3.62, 0.01, -0.02); Cu (-3.58, 3.60, -3.60); Cu (-3.59, 3.61, 0.00); Cu (-3.57, 5.38, -5.37); Cu (-3.59, 5.36, -1.78); Cu (-1.78, -1.78, 0.02); Cu (-1.82, 1.83, 0.01); Cu (-1.79, 5.39, -0.02); Cu (0.01, 0.02, -0.01); Cu (0.04, 3.58, -0.00); Cu (1.80, -1.77, -0.04); Cu (1.79, 1.84, 0.02); Cu (1.80, 5.40, -0.04); Cu (3.59, -3.56, -3.61); Cu (3.62, -3.56, -0.02); Cu (3.59, -1.80, -5.39); Cu (3.57, -1.82, -1.78); Cu (3.56, -0.03, 0.01); Cu (3.60, 3.59, -3.59); Cu (3.62, 3.57, 0.01); Cu (3.60, 5.40, -5.39); Cu (3.58, 5.38, -1.81); Cu (5.40, -3.59, -5.38); Cu (5.37, -3.62, -1.79); Cu (5.35, -1.78, -3.58); Cu (5.40, 5.42, -3.62); Cu (5.38, 5.38, -0.05)

Relaxed (Å):
Cu -2.72 -1.32 -2.86
Cu -3.12 3.01 -1.81
Cu -1.71 5.00 -0.93
Cu -1.51 -0.01 -4.49
Cu -4.27 -0.94 -1.05
Cu 0.14 1.67 -3.77
Cu -3.84 0.83 -2.71
Cu -3.16 1.02 -0.25
Cu -1.50 0.78 -2.05
Cu -1.50 2.82 -0.08
Cu -2.24 2.25 -3.96
Cu -0.78 3.40 -2.39
Cu -1.86 -1.15 -0.59
Cu 0.09 2.88 1.74
Cu 0.64 3.99 -0.41
Cu -0.89 0.73 0.77
Cu 0.65 1.58 -1.32
Cu 0.51 -0.66 -0.53
Cu 1.56 1.18 0.88
Cu 2.39 3.50 1.16
Cu 1.75 -2.29 -4.04
Cu 1.70 -2.37 -1.62
Cu 0.87 -0.24 -5.02
Cu -0.29 -1.36 -2.81
Cu 2.91 -0.24 -0.63
Cu 1.81 -0.14 -2.78
Cu 3.04 2.22 -0.83
Cu 2.51 1.75 -4.25
Cu 1.61 3.40 -2.66
Cu 3.33 -0.51 -4.68
Cu 3.76 -1.61 -2.56
Cu 4.07 0.82 -2.59
Cu 3.98 3.24 -2.85
Cu 2.93 4.62 -0.99